Vibrations of C[C@@]12CSCC[C@@H]1NC[C@H]2C(F)(F)F, C9H14F3NS (computed, gas phase, harmonic)

Frequencies (harmonic, cm-1): 45, 89, 127, 162, 189, 211, 242, 267, 273, 297, 312, 334, 371, 388, 415, 483, 531, 573, 581, 625, 683, 693, 699, 739, 769, 823, 831, 868, 917, 932, 947, 963, 985, 994, 1020, 1079, 1087, 1122, 1139, 1141, 1169, 1175, 1194, 1214, 1239, 1266, 1277, 1292, 1305, 1324, 1339, 1355, 1376, 1384, 1399, 1416, 1424, 1465, 1468, 1478, 1491, 1508, 1514, 1518, 3023, 3026, 3039, 3045, 3052, 3069, 3071, 3090, 3092, 3110, 3127, 3128, 3138, 3522
Zero-point energy: 144.5 kcal/mol
Entropy at 298.15 K (vibrations below 60 cm^-1 counted as 60): 460.9 J/(mol K)
Rotational constants (GHz): 1.232, 0.416, 0.376